# Conformers, calculated (isolated molecules, atoms numbered as in the SMILES, hydrogens last, from a machine-learned potential, ±0.1 kcal/mol)

## C=CCC1=C[C@H](c2ccc(C#N)cc2)C1

conformer: shape, ΔE (kcal/mol)
1: C1-C2-C3-C4 -117°; C2-C3-C4-C5 9°; C5-C6-C7-C8 -39°, 0.00
2: C1-C2-C3-C4 -116°; C2-C3-C4-C5 -113°; C5-C6-C7-C8 141°, 0.09
3: C1-C2-C3-C4 -10°; C2-C3-C4-C5 114°; C5-C6-C7-C8 -26°, 0.25
4: C1-C2-C3-C4 -118°; C2-C3-C4-C5 120°; C5-C6-C7-C8 -43°, 0.29
5: C1-C2-C3-C4 13°; C2-C3-C4-C5 -112°; C5-C6-C7-C8 139°, 0.42

## CC[C@H]1CCCC[C@H]1C(=O)O

1: C1-C2-C3-C4 176°; C7-C8-C9-O10 88°; C8-C9-O11-H27 177°; C2 on C3 equatorial; C9 on C8 axial, 0.00
2: C1-C2-C3-C4 175°; C7-C8-C9-O10 -119°; C8-C9-O11-H27 180°; C2 on C3 equatorial; C9 on C8 axial, 1.12
3: C1-C2-C3-C4 62°; C7-C8-C9-O10 -179°; C8-C9-O11-H27 -180°; C2 on C3 axial; C9 on C8 equatorial, 1.13
4: C1-C2-C3-C4 -52°; C7-C8-C9-O10 59°; C8-C9-O11-H27 179°; C2 on C3 equatorial; C9 on C8 axial, 2.27
5: C1-C2-C3-C4 178°; C7-C8-C9-O10 97°; C8-C9-O11-H27 -3°; C2 on C3 equatorial; C9 on C8 axial, 4.82

## C[P@](c1cc[nH]c1)[C@H](N)CC(=O)c1nncs1

1: C1-P2-C3-C4 -36°; C1-P2-C8-N9 -81°; P2-C8-N9-H26 69°; P2-C8-C10-C11 -89°; C8-C10-C11-O12 -43°, 0.00
2: C1-P2-C3-C4 -59°; C1-P2-C8-N9 -72°; P2-C8-N9-H26 62°; P2-C8-C10-C11 175°; C8-C10-C11-O12 -119°, 0.11
3: C1-P2-C3-C4 -46°; C1-P2-C8-N9 -71°; P2-C8-N9-H26 -65°; P2-C8-C10-C11 -176°; C8-C10-C11-O12 5°, 0.21
4: C1-P2-C3-C4 -179°; C1-P2-C8-N9 51°; P2-C8-N9-H26 51°; P2-C8-C10-C11 175°; C8-C10-C11-O12 -115°, 1.22
5: C1-P2-C3-C4 -40°; C1-P2-C8-N9 -81°; P2-C8-N9-H26 170°; P2-C8-C10-C11 -95°; C8-C10-C11-O12 -48°, 1.68

## C[P@](c1cc[nH]c1)[C@@H](N)CC(=O)c1nncs1

1: C1-P2-C3-C4 -46°; C1-P2-C8-N9 164°; P2-C8-N9-H26 64°; P2-C8-C10-C11 179°; C8-C10-C11-O12 -80°, 0.00
2: C1-P2-C3-C4 168°; C1-P2-C8-N9 56°; P2-C8-N9-H26 61°; P2-C8-C10-C11 64°; C8-C10-C11-O12 62°, 0.61
3: C1-P2-C3-C4 -47°; C1-P2-C8-N9 165°; P2-C8-N9-H26 -170°; P2-C8-C10-C11 175°; C8-C10-C11-O12 0°, 0.91
4: C1-P2-C3-C4 159°; C1-P2-C8-N9 167°; P2-C8-N9-H26 -56°; P2-C8-C10-C11 -171°; C8-C10-C11-O12 116°, 0.91
5: C1-P2-C3-C4 169°; C1-P2-C8-N9 51°; P2-C8-N9-H26 65°; P2-C8-C10-C11 47°; C8-C10-C11-O12 -119°, 1.12